**Calculated bond dissociation enthalpy by substituent (isolated molecules, 298.15 K, from a machine-learned potential, ±3 kJ/mol)**

| substituent | molecule | product | bond dissociation enthalpy (kJ/mol) |
| --- | --- | --- | --- |
| aminomethyl | NCC(NC(=O)c1ccccc1)c1ccccc1 | NCC(NC(=O)c1cc[c]cc1)c1ccccc1 + [H] | 468 |
| formyl | O=CC(NC(=O)c1ccccc1)c1ccccc1 | O=CC(NC(=O)c1cc[c]cc1)c1ccccc1 + [H] | 472 |
| methyl | CC(NC(=O)c1ccccc1)c1ccccc1 | CC(NC(=O)c1cc[c]cc1)c1ccccc1 + [H] | 472 |
| ethyl | CCC(NC(=O)c1ccccc1)c1ccccc1 | CCC(NC(=O)c1cc[c]cc1)c1ccccc1 + [H] | 472 |
| vinyl | C=CC(NC(=O)c1ccccc1)c1ccccc1 | C=CC(NC(=O)c1cc[c]cc1)c1ccccc1 + [H] | 472 |
| H | O=C(NCc1ccccc1)c1ccccc1 | O=C(NCc1ccccc1)c1cc[c]cc1 + [H] | 472 |
| methylthio | CSC(NC(=O)c1ccccc1)c1ccccc1 | CSC(NC(=O)c1cc[c]cc1)c1ccccc1 + [H] | 472 |
| mercapto | O=C(NC(S)c1ccccc1)c1ccccc1 | O=C(NC(S)c1ccccc1)c1cc[c]cc1 + [H] | 472 |
| ethynyl | C#CC(NC(=O)c1ccccc1)c1ccccc1 | C#CC(NC(=O)c1cc[c]cc1)c1ccccc1 + [H] | 472 |
| hydroxy | O=C(NC(O)c1ccccc1)c1ccccc1 | O=C(NC(O)c1ccccc1)c1cc[c]cc1 + [H] | 472 |
| methoxy | COC(NC(=O)c1ccccc1)c1ccccc1 | COC(NC(=O)c1cc[c]cc1)c1ccccc1 + [H] | 472 |
| bromo | O=C(NC(Br)c1ccccc1)c1ccccc1 | O=C(NC(Br)c1ccccc1)c1cc[c]cc1 + [H] | 472 |
| hydroxymethyl | O=C(NC(CO)c1ccccc1)c1ccccc1 | O=C(NC(CO)c1ccccc1)c1cc[c]cc1 + [H] | 473 |
| fluoro | O=C(NC(F)c1ccccc1)c1ccccc1 | O=C(NC(F)c1ccccc1)c1cc[c]cc1 + [H] | 473 |
| chloro | O=C(NC(Cl)c1ccccc1)c1ccccc1 | O=C(NC(Cl)c1ccccc1)c1cc[c]cc1 + [H] | 473 |
| cyano | N#CC(NC(=O)c1ccccc1)c1ccccc1 | N#CC(NC(=O)c1cc[c]cc1)c1ccccc1 + [H] | 473 |
| amino | NC(NC(=O)c1ccccc1)c1ccccc1 | NC(NC(=O)c1cc[c]cc1)c1ccccc1 + [H] | 473 |

| substituent | molecule | product | bond dissociation enthalpy (kJ/mol) |
| --- | --- | --- | --- |
| methoxy | COc1ccccc1SC | COc1c[c]ccc1SC + [H] | 470 |
| H | CSc1ccccc1 | CSc1cc[c]cc1 + [H] | 471 |
| tert-butyl | CSc1ccccc1C(C)(C)C | CSc1cc[c]cc1C(C)(C)C + [H] | 471 |
| isopropyl | CSc1ccccc1C(C)C | CSc1cc[c]cc1C(C)C + [H] | 471 |
| methylthio | CSc1ccccc1SC | CSc1c[c]ccc1SC + [H] | 471 |
| amino | CSc1ccccc1N | CSc1cc[c]cc1N + [H] | 471 |
| formyl | CSc1ccccc1C=O | CSc1cc[c]cc1C=O + [H] | 471 |
| ethyl | CCc1ccccc1SC | CCc1c[c]ccc1SC + [H] | 471 |
| cyclopropyl | CSc1ccccc1C1CC1 | CSc1cc[c]cc1C1CC1 + [H] | 471 |
| aminomethyl | CSc1ccccc1CN | CSc1cc[c]cc1CN + [H] | 471 |
| acetamido | CSc1ccccc1NC(C)=O | CSc1cc[c]cc1NC(C)=O + [H] | 471 |
| methyl | CSc1ccccc1C | CSc1cc[c]cc1C + [H] | 471 |
| hydroxy | CSc1ccccc1O | CSc1cc[c]cc1O + [H] | 471 |
| benzyl | CSc1ccccc1Cc1ccccc1 | CSc1cc[c]cc1Cc1ccccc1 + [H] | 472 |
| vinyl | C=Cc1ccccc1SC | C=Cc1c[c]ccc1SC + [H] | 472 |
| dimethylamino | CSc1ccccc1N(C)C | CSc1cc[c]cc1N(C)C + [H] | 472 |
| mercapto | CSc1ccccc1S | CSc1cc[c]cc1S + [H] | 472 |
| phenyl | CSc1ccccc1-c1ccccc1 | CSc1cc[c]cc1-c1ccccc1 + [H] | 472 |
| bromo | CSc1ccccc1Br | CSc1cc[c]cc1Br + [H] | 473 |
| acetyl | CSc1ccccc1C(C)=O | CSc1cc[c]cc1C(C)=O + [H] | 473 |
| carbamoyl | CSc1ccccc1C(N)=O | CSc1cc[c]cc1C(N)=O + [H] | 473 |
| chloro | CSc1ccccc1Cl | CSc1cc[c]cc1Cl + [H] | 473 |
| ethynyl | C#Cc1ccccc1SC | C#Cc1c[c]ccc1SC + [H] | 473 |
| acetoxy | CSc1ccccc1OC(C)=O | CSc1cc[c]cc1OC(C)=O + [H] | 473 |
| fluoro | CSc1ccccc1F | CSc1cc[c]cc1F + [H] | 474 |
| carboxy | CSc1ccccc1C(=O)O | CSc1cc[c]cc1C(=O)O + [H] | 474 |
| hydroxymethyl | CSc1ccccc1CO | CSc1cc[c]cc1CO + [H] | 474 |
| trifluoromethyl | CSc1ccccc1C(F)(F)F | CSc1cc[c]cc1C(F)(F)F + [H] | 475 |
| methylsulfonyl | CSc1ccccc1S(C)(=O)=O | CSc1cc[c]cc1S(C)(=O)=O + [H] | 475 |
| cyano | CSc1ccccc1C#N | CSc1cc[c]cc1C#N + [H] | 476 |
| nitro | CSc1ccccc1[N+](=O)[O-] | CSc1cc[c]cc1[N+](=O)[O-] + [H] | 476 |
| methoxycarbonyl | COC(=O)c1ccccc1SC | COC(=O)c1c[c]ccc1SC + [H] | 476 |

| substituent | molecule | product | bond dissociation enthalpy (kJ/mol) |
| --- | --- | --- | --- |
| tert-butyl | CC(C)(C)c1ccccc1C(C)(C)C | CC(C)(C)c1[c]cccc1C(C)(C)C + [H] | 445 |
| methylthio | CSc1ccccc1C(C)(C)C | CSc1[c]cccc1C(C)(C)C + [H] | 461 |
| cyclopropyl | CC(C)(C)c1ccccc1C1CC1 | CC(C)(C)c1ccc[c]c1C1CC1 + [H] | 462 |
| isopropyl | CC(C)c1ccccc1C(C)(C)C | CC(C)c1[c]cccc1C(C)(C)C + [H] | 463 |
| mercapto | CC(C)(C)c1ccccc1S | CC(C)(C)c1ccc[c]c1S + [H] | 467 |
| acetyl | CC(=O)c1ccccc1C(C)(C)C | CC(=O)c1[c]cccc1C(C)(C)C + [H] | 467 |
| methylsulfonyl | CC(C)(C)c1ccccc1S(C)(=O)=O | CC(C)(C)c1ccc[c]c1S(C)(=O)=O + [H] | 467 |
| methoxy | COc1ccccc1C(C)(C)C | COc1[c]cccc1C(C)(C)C + [H] | 467 |
| ethyl | CCc1ccccc1C(C)(C)C | CCc1[c]cccc1C(C)(C)C + [H] | 467 |
| aminomethyl | CC(C)(C)c1ccccc1CN | CC(C)(C)c1ccc[c]c1CN + [H] | 467 |
| methyl | Cc1ccccc1C(C)(C)C | Cc1[c]cccc1C(C)(C)C + [H] | 467 |
| dimethylamino | CN(C)c1ccccc1C(C)(C)C | CN(C)c1[c]cccc1C(C)(C)C + [H] | 467 |
| vinyl | C=Cc1ccccc1C(C)(C)C | C=Cc1[c]cccc1C(C)(C)C + [H] | 468 |
| carbamoyl | CC(C)(C)c1ccccc1C(N)=O | CC(C)(C)c1ccc[c]c1C(N)=O + [H] | 468 |
| benzyl | CC(C)(C)c1ccccc1Cc1ccccc1 | CC(C)(C)c1ccc[c]c1Cc1ccccc1 + [H] | 468 |
| acetamido | CC(=O)Nc1ccccc1C(C)(C)C | CC(=O)Nc1[c]cccc1C(C)(C)C + [H] | 469 |
| H | CC(C)(C)c1ccccc1 | CC(C)(C)c1c[c]ccc1 + [H] | 470 |
| trifluoromethyl | CC(C)(C)c1ccccc1C(F)(F)F | CC(C)(C)c1ccc[c]c1C(F)(F)F + [H] | 470 |
| phenyl | CC(C)(C)c1ccccc1-c1ccccc1 | CC(C)(C)c1ccc[c]c1-c1ccccc1 + [H] | 470 |
| hydroxymethyl | CC(C)(C)c1ccccc1CO | CC(C)(C)c1ccc[c]c1CO + [H] | 470 |
| formyl | CC(C)(C)c1ccccc1C=O | CC(C)(C)c1ccc[c]c1C=O + [H] | 471 |
| amino | CC(C)(C)c1ccccc1N | CC(C)(C)c1ccc[c]c1N + [H] | 471 |
| hydroxy | CC(C)(C)c1ccccc1O | CC(C)(C)c1ccc[c]c1O + [H] | 472 |
| methoxycarbonyl | COC(=O)c1ccccc1C(C)(C)C | COC(=O)c1[c]cccc1C(C)(C)C + [H] | 472 |
| carboxy | CC(C)(C)c1ccccc1C(=O)O | CC(C)(C)c1ccc[c]c1C(=O)O + [H] | 472 |
| bromo | CC(C)(C)c1ccccc1Br | CC(C)(C)c1ccc[c]c1Br + [H] | 473 |
| ethynyl | C#Cc1ccccc1C(C)(C)C | C#Cc1[c]cccc1C(C)(C)C + [H] | 474 |
| chloro | CC(C)(C)c1ccccc1Cl | CC(C)(C)c1ccc[c]c1Cl + [H] | 476 |
| acetoxy | CC(=O)Oc1ccccc1C(C)(C)C | CC(=O)Oc1[c]cccc1C(C)(C)C + [H] | 476 |
| cyano | CC(C)(C)c1ccccc1C#N | CC(C)(C)c1ccc[c]c1C#N + [H] | 477 |
| nitro | CC(C)(C)c1ccccc1[N+](=O)[O-] | CC(C)(C)c1ccc[c]c1[N+](=O)[O-] + [H] | 480 |
| fluoro | CC(C)(C)c1ccccc1F | CC(C)(C)c1ccc[c]c1F + [H] | 481 |